**Computed conformers of CP(C)/C=C/C=N/Cc1ccccc1 (gas phase, atoms numbered as in the SMILES, hydrogens last, machine-learned potential, ±0.1 kcal/mol)**

| conformer | shape | relative energy (kcal/mol) |
| --- | --- | --- |
| 1 | C1-P2-C4-C5 122°; C4-C5-C6-N7 180°; C6-N7-C8-C9 122°; N7-C8-C9-C10 -133° | 0.00 |
| 2 | C1-P2-C4-C5 -21°; C4-C5-C6-N7 -179°; C6-N7-C8-C9 123°; N7-C8-C9-C10 -137° | 0.04 |
| 3 | C1-P2-C4-C5 125°; C4-C5-C6-N7 -180°; C6-N7-C8-C9 -121°; N7-C8-C9-C10 136° | 0.05 |
| 4 | C1-P2-C4-C5 -130°; C4-C5-C6-N7 -180°; C6-N7-C8-C9 -122°; N7-C8-C9-C10 136° | 0.54 |
| 5 | C1-P2-C4-C5 -124°; C4-C5-C6-N7 -178°; C6-N7-C8-C9 125°; N7-C8-C9-C10 47° | 0.59 |